# Computed bond strengths of CC(=O)NN1C=CCC1 (gas phase, 298.15 K, from a machine-learned potential, ±0.5 kcal/mol)

bond,radicals formed,bond dissociation enthalpy (kcal/mol)
C-H,CC(=O)NN1C=[C]CC1 + [H],117.0
C-H,CC(=O)NN1[C]=CCC1 + [H],115.4
C-H,[CH2]C(=O)NN1C=CCC1 + [H],98.2
C-H,CC(=O)NN1[CH]CC=C1 + [H],92.5
C-C,[CH3] + O=[C]NN1C=CCC1,87.9
C-H,CC(=O)NN1C=C[CH]C1 + [H],82.9
N-H,CC(=O)[N]N1C=CCC1 + [H],78.2
C-N,C[C]=O + [NH]N1C=CCC1,73.4
N-N,CC([NH])=O + C1=C[N]CC1,55.5